Bonds broken and formed, calculated (isolated molecules, 298.15 K, bond dissociation enthalpies in kcal/mol, ±0.5 kcal/mol)

O=C1CC(Br)CN1[N+](=O)[O-] + methane (C) -> CC1CC(=O)N([N+](=O)[O-])C1 + hydrogen bromide (Br); broken C-Br in O=C1CC(Br)CN1[N+](=O)[O-] 67.3, C-H in methane (C) 104.7; formed C-C in CC1CC(=O)N([N+](=O)[O-])C1 89.2, Br-H in hydrogen bromide (Br) 87.2; ΔH 172.0 - 176.4 = -4.4 kcal/mol

CC(CO)c1c[nH]cn1 + chloromethane (CCl) -> methanol (CO) + CC(CCl)c1c[nH]cn1; broken O-C in CC(CO)c1c[nH]cn1 97.4, C-Cl in chloromethane (CCl) 83.6; formed O-C in methanol (CO) 91.8, C-Cl in CC(CCl)c1c[nH]cn1 86.1; ΔH 181.0 - 177.9 = 3.1 kcal/mol

O=C1CCCCC1CO + hydrogen bromide (Br) -> O=C1CCC(Br)CC1CO + hydrogen ([H][H]); broken C-H in O=C1CCCCC1CO 99.5, Br-H in hydrogen bromide (Br) 87.2; formed C-Br in O=C1CCC(Br)CC1CO 72.0, H-H in hydrogen ([H][H]) 104.1; ΔH 186.7 - 176.1 = 10.6 kcal/mol

O=CC(O)C(O)[N+](=O)[O-] + methane (C) -> CC(O)C=O + O=[N+]([O-])CO; broken C-C in O=CC(O)C(O)[N+](=O)[O-] 58.7, C-H in methane (C) 104.7; formed C-C in CC(O)C=O 71.2, C-H in O=[N+]([O-])CO 87.0; ΔH 163.4 - 158.2 = 5.2 kcal/mol